**Enthalpies of homolysis, calculated (isolated molecules, 298.15 K, ±0.5 kcal/mol)**

CCC(C)C(=O)OC:

bond: radicals formed; enthalpy of homolysis (kcal/mol)
- C-C: [CH3] + [CH2]C(C)C(=O)OC; 90.3
- C-C: [CH2]C + C[CH]C(=O)OC; 81.7
- C-C: CC[CH]C(=O)OC + [CH3]; 83.3
- C-C: C[CH]CC + CO[C]=O; 92.3
- C-O: CCC(C)[C]=O + C[O]; 100.4
- C-O: CCC(C)C([O])=O + [CH3]; 87.4
- C-H: [CH2]CC(C)C(=O)OC + [H]; 101.7
- C-H: C[CH]C(C)C(=O)OC + [H]; 99.7
- C-H: CC[C](C)C(=O)OC + [H]; 91.1
- C-H: [CH2]C(CC)C(=O)OC + [H]; 102.2
- C-H: [CH2]OC(=O)C(C)CC + [H]; 99.3

COC(=O)COC(=O)c1cccc(C(N)=O)c1:

- C-O: [CH3] + NC(=O)c1cccc(C(=O)OCC([O])=O)c1; 89.9
- C-O: C[O] + NC(=O)c1cccc(C(=O)OC[C]=O)c1; 100.5
- C-C: CO[C]=O + [CH2]OC(=O)c1cccc(C(N)=O)c1; 91.0
- C-O: [CH2]C(=O)OC + NC(=O)c1cccc(C([O])=O)c1; 83.7
- C-O: COC(=O)C[O] + NC(=O)c1cccc([C]=O)c1; 102.5
- C-C: COC(=O)CO[C]=O + NC(=O)c1c[c]ccc1; 109.5
- C-C: COC(=O)COC(=O)c1c[c]ccc1 + N[C]=O; 101.0
- C-N: COC(=O)COC(=O)c1cccc([C]=O)c1 + [NH2]; 98.8
- C-H: [CH2]OC(=O)COC(=O)c1cccc(C(N)=O)c1 + [H]; 99.9
- C-H: COC(=O)[CH]OC(=O)c1cccc(C(N)=O)c1 + [H]; 92.4
- C-H: COC(=O)COC(=O)c1[c]ccc(C(N)=O)c1 + [H]; 114.0
- C-H: COC(=O)COC(=O)c1c[c]cc(C(N)=O)c1 + [H]; 113.2
- C-H: COC(=O)COC(=O)c1cc[c]c(C(N)=O)c1 + [H]; 111.7
- N-H: COC(=O)COC(=O)c1cccc(C([NH])=O)c1 + [H]; 111.3
- C-H: COC(=O)COC(=O)c1[c]c(C(N)=O)ccc1 + [H]; 112.1

CS(=O)(=O)COS(=O)(=O)O:

- C-S: [CH3] + O=[S](=O)COS(=O)(=O)O; 74.8
- C-S: C[S](=O)=O + [CH2]OS(=O)(=O)O; 72.6
- C-O: [CH2]S(C)(=O)=O + [O]S(=O)(=O)O; 91.8
- O-S: CS(=O)(=O)C[O] + O=[S](=O)O; 87.6
- O-S: CS(=O)(=O)CO[S](=O)=O + [OH]; 97.4
- C-H: [CH2]S(=O)(=O)COS(=O)(=O)O + [H]; 105.8
- C-H: CS(=O)(=O)[CH]OS(=O)(=O)O + [H]; 100.1
- O-H: CS(=O)(=O)COS([O])(=O)=O + [H]; 116.4

NC(=O)CN=CCCl:

- C-N: [NH2] + O=[C]CN=CCCl; 102.0
- C-C: N[C]=O + [CH2]N=CCCl; 76.3
- C-N: [CH2]C(N)=O + [N]=CCCl; 74.5
- C-C: [CH]=NCC(N)=O + [CH2]Cl; 88.4
- C-Cl: [CH2]C=NCC(N)=O + [Cl]; 71.2
- N-H: [NH]C(=O)CN=CCCl + [H]; 116.0
- C-H: NC(=O)[CH]N=CCCl + [H]; 83.8
- C-H: NC(=O)CN=[C]CCl + [H]; 100.3
- C-H: NC(=O)CN=C[CH]Cl + [H]; 86.6

CC(=O)OCSCCO:

- C-C: [CH3] + O=[C]OCSCCO; 95.1
- C-O: C[C]=O + [O]CSCCO; 94.8
- C-O: CC([O])=O + [CH2]SCCO; 81.1
- C-S: [CH2]OC(C)=O + OCC[S]; 73.2
- C-S: CC(=O)OC[S] + [CH2]CO; 75.7
- C-C: [CH2]SCOC(C)=O + [CH2]O; 82.0
- C-O: [CH2]CSCOC(C)=O + [OH]; 95.7
- C-H: [CH2]C(=O)OCSCCO + [H]; 99.1
- C-H: CC(=O)O[CH]SCCO + [H]; 95.6
- C-H: CC(=O)OCS[CH]CO + [H]; 96.8
- C-H: CC(=O)OCSC[CH]O + [H]; 90.8
- O-H: CC(=O)OCSCC[O] + [H]; 107.5

C#Cn1ccnn1:

- C-N: [C]#C + C1=CN=N[N]1; 119.4
- C-H: [C]#Cn1ccnn1 + [H]; 129.4
- C-H: C#Cn1[c]cnn1 + [H]; 122.4
- C-H: C#Cn1c[c]nn1 + [H]; 120.1